Geometry (computed, gas phase, Å, at the energy minimum):

COCCOC(=S)Cc1ccco1, C9H12O3S:

25
COCCOC(=S)Cc1ccco1
C 0.791 -0.058 2.911
O 0.081 -0.966 2.098
C 0.950 -1.696 1.262
C 0.122 -2.498 0.294
O -0.556 -1.629 -0.626
C 0.099 -1.174 -1.690
S 1.592 -1.615 -2.176
C -0.748 -0.142 -2.387
C -0.777 1.123 -1.592
C -0.847 1.401 -0.264
C -0.830 2.831 -0.158
C -0.753 3.304 -1.424
O -0.716 2.276 -2.316
H 0.068 0.434 3.555
H 1.529 -0.576 3.530
H 1.305 0.692 2.302
H 1.570 -2.380 1.855
H 1.617 -1.022 0.715
H 0.745 -3.197 -0.259
H -0.674 -3.018 0.819
H -0.326 0.065 -3.365
H -1.756 -0.543 -2.509
H -0.903 0.678 0.532
H -0.872 3.421 0.740
H -0.713 4.290 -1.846

Rotational constants (GHz): 0.819, 0.564, 0.378

CC(=O)Cc1ccc(-c2ccncc2)o1, C12H11NO2:

26
CC(=O)Cc1ccc(-c2ccncc2)o1
C -1.289 -1.821 2.605
C -0.021 -1.240 3.170
O 0.016 -0.676 4.239
C 1.252 -1.412 2.345
C 1.045 -1.238 0.888
C 1.161 -2.057 -0.188
C 0.764 -1.290 -1.326
C 0.431 -0.054 -0.861
C -0.040 1.160 -1.505
C -0.227 1.216 -2.887
C -0.676 2.397 -3.457
N -0.949 3.507 -2.763
C -0.766 3.443 -1.443
C -0.320 2.312 -0.771
O 0.599 -0.012 0.493
H -1.135 -2.865 2.329
H -1.562 -1.288 1.694
H -2.086 -1.737 3.336
H 1.622 -2.425 2.519
H 1.991 -0.712 2.734
H 1.492 -3.081 -0.171
H 0.734 -1.614 -2.351
H -0.026 0.358 -3.513
H -0.826 2.458 -4.527
H -0.989 4.345 -0.889
H -0.193 2.328 0.301

Rotational constants (GHz): 1.310, 0.315, 0.273

CN[C@@H]1Oc2snnc2[C@@]1(O)NC(=O)c1nc([N+](=O)[O-])c[nH]1, C9H9N7O5S:

31
CN[C@@H]1Oc2snnc2[C@@]1(O)NC(=O)c1nc([N+](=O)[O-])c[nH]1
C 3.313 0.323 -2.700
N 2.582 -0.533 -1.778
C 2.042 0.102 -0.665
O 3.125 0.701 0.228
C 3.047 0.039 1.374
S 3.936 0.055 2.812
N 2.896 -1.160 3.499
N 1.977 -1.517 2.680
C 2.042 -0.877 1.494
C 1.221 -0.893 0.255
O 1.149 -2.168 -0.298
N -0.103 -0.351 0.530
C -1.011 -0.239 -0.454
O -0.783 -0.474 -1.636
C -2.348 0.215 -0.024
N -2.734 0.508 1.197
C -4.031 0.865 1.047
N -4.856 1.272 2.158
O -4.360 1.281 3.268
O -6.010 1.582 1.881
C -4.449 0.794 -0.259
N -3.346 0.372 -0.932
H 2.645 1.108 -3.052
H 4.192 0.788 -2.249
H 3.623 -0.266 -3.559
H 3.077 -1.377 -1.528
H 1.460 0.969 -0.963
H 0.758 -2.060 -1.176
H -0.415 -0.255 1.485
H -5.396 1.003 -0.718
H -3.242 0.194 -1.918

Rotational constants (GHz): 0.439, 0.138, 0.113

O=C1NC(=O)[C@@H](c2cccs2)[C@@H]1c1cccs1, C12H9NO2S2:

26
O=C1NC(=O)[C@@H](c2cccs2)[C@@H]1c1cccs1
O 1.857 -2.683 -1.286
C 1.400 -2.036 -0.383
N 1.545 -2.324 0.963
C 0.870 -1.476 1.821
O 0.910 -1.541 3.022
C 0.052 -0.522 0.956
C 0.072 0.900 1.425
C 0.654 1.440 2.538
C 0.456 2.847 2.632
C -0.276 3.343 1.595
S -0.729 2.112 0.494
C 0.599 -0.736 -0.474
C -0.414 -0.725 -1.568
C -0.469 0.119 -2.641
C -1.580 -0.138 -3.491
C -2.346 -1.174 -3.044
S -1.723 -1.844 -1.597
H 2.094 -3.101 1.295
H -0.972 -0.907 0.995
H 1.182 0.848 3.268
H 0.839 3.455 3.436
H -0.572 4.363 1.415
H 1.332 0.045 -0.691
H 0.259 0.898 -2.809
H -1.800 0.420 -4.387
H -3.239 -1.584 -3.485

Rotational constants (GHz): 0.545, 0.345, 0.240